Calculated acidities (isolated molecules, 298.15 K, ±2 kJ/mol):

Sc1cccc2cc(Cc3ccccc3)[nH]c12

ion formed: atom; deprotonation enthalpy (kJ/mol)
[S-]c1cccc2cc(Cc3ccccc3)[nH]c12: S; 1400
Sc1cccc2cc(Cc3ccccc3)[n-]c12: N; 1439

Sc1cccc2cc(Cl)[nH]c12

[S-]c1cccc2cc(Cl)[nH]c12: S; 1385
Sc1cccc2cc(Cl)[n-]c12: N; 1395